Electron affinities of radicals, computed (gas phase, 298.15 K, from a machine-learned potential, ±2 kJ/mol)

radical: anion, electron affinity (kJ/mol)
- [NH]C(=O)c1cc(C(F)(F)F)co1: [NH-]C(=O)c1cc(C(F)(F)F)co1, 331